# Reaction energies, calculated (gas phase, 298.15 K, ±1.2 kcal/mol)

| reaction | ΔH (kcal/mol) |
| --- | --- |
| CN(C)C12CCC(S(=O)(=O)c3nnco3)CCCC1COCO2 + O[N+](=O)[O-] ⇌ CN(C)C12CCC(S(=O)(=O)c3nnc([N+](=O)[O-])o3)CCCC1COCO2 + O | -12.2 |
| CN(C)C12CCC(S(=O)(=O)c3nnco3)CCCC1COCO2 + ClCl ⇌ CN(C)C12CCC(S(=O)(=O)c3nnc(Cl)o3)CCCC1COCO2 + Cl | -23.8 |